A molecule relaxed and distorted, calculated positions (Å). Atoms in the order of the SMILES, hydrogens last

O=C1CC[C@@H]1c1ccc(F)cc1

685 meV higher:
O1: at (-0.121, 2.648, 1.235)
C2: at (-0.939, 1.850, 0.877)
C3: at (-2.323, 1.454, 1.380)
C4: at (-2.167, 0.141, 0.568)
C5: at (-0.946, 0.740, -0.185)
C6: at (0.292, -0.077, -0.407)
C7: at (0.207, -1.453, -0.605)
C8: at (1.348, -2.216, -0.831)
C9: at (2.572, -1.576, -0.850)
F10: at (3.681, -2.305, -1.065)
C11: at (2.696, -0.214, -0.652)
C12: at (1.555, 0.662, -0.412)
H13: at (-2.436, 1.383, 2.458)
H14: at (-3.087, 2.120, 0.979)
H15: at (-1.870, -0.690, 1.203)
H16: at (-3.014, -0.152, -0.045)
H17: at (-1.278, 1.196, -1.123)
H18: at (-0.758, -1.941, -0.584)
H19: at (1.297, -3.283, -0.987)
H20: at (3.674, 0.243, -0.670)
H21: at (1.622, 1.599, -0.264)

Relaxed:
O1: at (-0.121, 2.648, 1.235)
C2: at (-0.939, 1.850, 0.877)
C3: at (-2.323, 1.454, 1.380)
C4: at (-2.167, 0.141, 0.568)
C5: at (-0.946, 0.740, -0.185)
C6: at (0.292, -0.077, -0.407)
C7: at (0.207, -1.453, -0.605)
C8: at (1.348, -2.216, -0.831)
C9: at (2.572, -1.576, -0.850)
F10: at (3.681, -2.305, -1.065)
C11: at (2.696, -0.214, -0.652)
C12: at (1.546, 0.535, -0.432)
H13: at (-2.436, 1.383, 2.458)
H14: at (-3.087, 2.120, 0.979)
H15: at (-1.870, -0.690, 1.203)
H16: at (-3.014, -0.152, -0.045)
H17: at (-1.278, 1.196, -1.123)
H18: at (-0.758, -1.941, -0.584)
H19: at (1.297, -3.283, -0.987)
H20: at (3.674, 0.243, -0.670)
H21: at (1.622, 1.599, -0.264)